Calculated positions (Å) and forces (kcal/mol/Å, ±0.2), a distorted molecule. Atoms in the order of the SMILES, hydrogens last

C=CCS/C=C/Br:

Energy above the relaxed shape: 5.3 kcal/mol

Positions:
C1 0.153 -2.197 -0.147
C2 -0.083 -1.298 -1.161
C3 -1.142 -0.235 -0.988
S4 -0.389 1.410 -0.952
C5 0.517 1.261 0.514
C6 0.599 2.293 1.420
Br7 1.729 2.285 2.872
H8 0.946 -2.976 -0.326
H9 -0.391 -2.220 0.752
H10 0.505 -1.263 -2.053
H11 -1.722 -0.416 -0.077
H12 -1.814 -0.226 -1.854
H13 1.121 0.396 0.676
H14 -0.005 3.184 1.285

Forces:
C1 37.2 3.0 -75.7
C2 -15.4 -19.3 59.6
C3 5.5 -13.6 -8.4
S4 -5.5 5.1 -2.3
C5 9.9 44.4 41.0
C6 -23.4 -27.7 -51.1
Br7 9.5 -1.2 12.3
H8 -22.0 20.9 10.6
H9 -14.2 1.4 20.0
H10 5.8 -3.5 -8.3
H11 1.6 2.9 -4.9
H12 1.5 2.0 4.9
H13 5.1 -13.5 -1.5
H14 4.1 -1.0 3.9